# Calculated geometry (gas phase, Å, at the energy minimum)

30
C10H18O2
C -0.54 1.96 -0.87
H -0.90 -2.30 -1.72
C 0.66 -1.91 1.34
H -1.27 0.09 1.10
C -0.10 -2.40 -0.99
H -1.10 2.38 -0.04
H -1.76 -0.29 -0.54
H 1.58 -1.47 0.95
H 0.98 2.68 -2.29
H -1.26 1.67 -1.65
H 0.11 -3.46 -0.86
H -2.02 -2.10 1.86
C 0.64 4.16 -0.85
H -1.48 -3.57 1.05
H 0.11 4.46 0.04
H 0.42 -1.42 2.28
H 0.70 0.22 -1.21
H 0.86 -2.96 1.53
C -0.50 -1.77 0.35
H -2.55 -2.45 0.21
C -1.71 -2.52 0.90
C -0.91 -0.31 0.15
O 2.41 0.96 0.27
C 0.14 0.66 -0.38
C 1.13 1.06 0.69
O 0.83 1.46 1.78
H 2.95 1.29 1.00
C 0.42 2.97 -1.41
H 1.36 4.85 -1.27
H 0.80 -1.94 -1.40
SMILES: C=CC[C@H](CC(C)(C)C)C(=O)O

25
C8H14O3
H -1.72 1.90 -0.44
O 1.81 0.36 1.05
H -1.01 -2.75 1.92
C -0.36 0.32 -1.00
H 0.63 0.22 -1.45
C -0.03 -2.64 1.47
C -0.76 2.48 -2.25
C -0.36 -0.40 0.34
C -0.73 1.79 -0.90
H 0.79 1.09 2.93
H -1.47 1.98 -2.91
H 2.03 -3.02 1.66
H 1.03 -1.93 -0.24
H -1.09 3.52 -2.14
O 0.48 2.42 -2.93
H 0.95 -3.66 3.02
C 0.64 0.25 1.27
C 1.04 -3.13 2.08
H -0.03 2.32 -0.25
H -1.06 -0.19 -1.66
H -1.35 -0.33 0.81
H -0.66 -2.32 -0.55
C 0.02 -1.88 0.18
O 0.07 0.72 2.40
H 1.14 2.87 -2.39
SMILES: C=CC[C@H](CCCO)C(=O)O

30
C9H18O2Si
H -0.57 -1.12 1.27
H -0.17 -1.31 -3.57
H -2.07 1.56 1.34
H -1.88 -0.56 0.25
H -0.41 1.37 -0.51
O 1.70 0.32 1.72
H 0.44 4.57 2.71
H -0.78 3.68 0.81
H -2.20 -3.05 -1.21
C -0.27 0.84 0.44
C 1.66 -2.00 -0.94
C -1.13 -3.23 -1.11
H 2.27 -1.10 -1.04
Si -0.16 -1.63 -1.11
C 1.20 0.84 0.76
H 1.89 -2.45 0.03
H -0.97 -3.79 -0.18
H 1.98 -2.70 -1.72
C -1.00 1.61 1.55
H 0.12 0.22 -2.74
H 2.85 1.47 0.16
C -0.55 3.04 1.65
H -0.82 -3.88 -1.94
C -0.46 -0.70 -2.71
H -0.82 1.10 2.50
H -1.51 -0.44 -2.82
O 1.94 1.51 -0.15
H 0.37 2.92 3.54
C -0.79 -0.60 0.33
C 0.12 3.54 2.69
SMILES: C=CC[C@H](C[Si](C)(C)C)C(=O)O